**Computed isomers (gas phase, 298.15 K, ±0.2 kcal/mol)**

C12H14ClNO2

isomer: enthalpy above the lowest of these (kcal/mol)
- CN(C)/C(O)=C\C(=O)Cc1ccc(Cl)cc1: 18.5
- CN(C)/C(O)=C/C(=O)Cc1ccc(Cl)cc1: 0.0

C8H11FO

- CC(=O)[C@H]1CCC=C[C@H]1F: 0.4
- CC(=O)[C@H]1CCC=C[C@@H]1F: 0.0